# Bond strengths (calculated, isolated molecules, 298.15 K, from a machine-learned potential, ±0.6 kcal/mol)

## COC(=O)CNC(=O)OCOC(C)=O

| bond | radicals formed | bond dissociation enthalpy (kcal/mol) |
| --- | --- | --- |
| C-H | COC(=O)[CH]NC(=O)OCOC(C)=O + [H] | 84.5 |
| C-C | CO[C]=O + [CH2]NC(=O)OCOC(C)=O | 87.3 |
| C-O | [CH3] + CC(=O)OCOC(=O)NCC([O])=O | 89.6 |
| C-O | [CH2]OC(=O)NCC(=O)OC + CC([O])=O | 90.1 |
| C-O | COC(=O)CNC([O])=O + [CH2]OC(C)=O | 91.1 |
| C-N | [CH2]C(=O)OC + CC(=O)OCOC([NH])=O | 93.5 |
| C-C | COC(=O)CNC(=O)OCO[C]=O + [CH3] | 95.0 |
| C-O | COC(=O)CNC(=O)OC[O] + C[C]=O | 96.4 |
| C-O | COC(=O)CN[C]=O + CC(=O)OC[O] | 96.7 |
| C-H | [CH2]C(=O)OCOC(=O)NCC(=O)OC + [H] | 99.5 |
| C-H | [CH2]OC(=O)CNC(=O)OCOC(C)=O + [H] | 100.0 |
| C-O | C[O] + CC(=O)OCOC(=O)NC[C]=O | 101.5 |
| C-H | COC(=O)CNC(=O)O[CH]OC(C)=O + [H] | 102.4 |
| C-N | COC(=O)C[NH] + CC(=O)OCO[C]=O | 102.6 |
| N-H | COC(=O)C[N]C(=O)OCOC(C)=O + [H] | 111.2 |

## COC(=O)CNC(=O)OCS(C)(=O)=O

| bond | radicals formed | bond dissociation enthalpy (kcal/mol) |
| --- | --- | --- |
| C-S | [CH2]OC(=O)NCC(=O)OC + C[S](=O)=O | 69.2 |
| C-S | COC(=O)CNC(=O)OC[S](=O)=O + [CH3] | 73.2 |
| C-H | COC(=O)[CH]NC(=O)OCS(C)(=O)=O + [H] | 87.0 |
| C-C | CO[C]=O + [CH2]NC(=O)OCS(C)(=O)=O | 89.1 |
| C-O | COC(=O)CNC([O])=O + [CH2]S(C)(=O)=O | 90.3 |
| C-O | [CH3] + CS(=O)(=O)COC(=O)NCC([O])=O | 91.0 |
| C-N | [CH2]C(=O)OC + CS(=O)(=O)COC([NH])=O | 95.5 |
| C-H | COC(=O)CNC(=O)O[CH]S(C)(=O)=O + [H] | 100.5 |
| C-H | [CH2]OC(=O)CNC(=O)OCS(C)(=O)=O + [H] | 101.3 |
| C-O | COC(=O)CN[C]=O + CS(=O)(=O)C[O] | 101.6 |
| C-O | C[O] + CS(=O)(=O)COC(=O)NC[C]=O | 103.9 |
| C-H | [CH2]S(=O)(=O)COC(=O)NCC(=O)OC + [H] | 104.9 |
| C-N | COC(=O)C[NH] + CS(=O)(=O)CO[C]=O | 105.6 |
| N-H | COC(=O)C[N]C(=O)OCS(C)(=O)=O + [H] | 110.2 |